Proton affinities (computed, gas phase, 298.15 K, ±0.6 kcal/mol)

**CC(C)(C)CNS(=O)(=O)c1cccc(F)c1**

ion formed,atom,proton affinity (kcal/mol)
CC(C)(C)CNS(=O)(=[OH+])c1cccc(F)c1,O,198.1

**NCOB(O)C1(Cl)CCCCCCS1**

ion formed,atom,proton affinity (kcal/mol)
[NH3+]COB(O)C1(Cl)CCCCCCS1,N,215.8
NCOB(O)C1(Cl)CCCCCC[SH+]1,S,206.5
NCOB([OH2+])C1(Cl)CCCCCCS1,O,184.2

**C=CC=COC(C=C)S(C)(=O)=O**

ion formed,atom,proton affinity (kcal/mol)
C=CC=COC(C=C)S(C)(=O)=[OH+],O,197.1
C=CC=C[OH+]C(C=C)S(C)(=O)=O,O,187.4